Proton affinities, computed (isolated molecules, 298.15 K, from a machine-learned potential, ±0.5 kcal/mol)

c1snnc1OCc1cc2sncc2nn1:

ion formed: atom; proton affinity (kcal/mol)
- c1snnc1OCc1cc2sncc2n[nH+]1: N; 226.7
- c1sn[nH+]c1OCc1cc2sncc2nn1: N; 221.7
- c1snnc1OCc1cc2sncc2[nH+]n1: N; 216.9
- c1s[nH+]nc1OCc1cc2sncc2nn1: N; 207.5
- c1snnc1OCc1cc2s[nH+]cc2nn1: N; 205.7

COC(=O)c1cc(C(C)(C)C)cc(F)n1:

- COC(=O)c1cc(C(C)(C)C)cc(F)[nH+]1: N; 221.5
- COC(=[OH+])c1cc(C(C)(C)C)cc(F)n1: O; 211.2
- C[OH+]C(=O)c1cc(C(C)(C)C)cc(F)n1: O; 194.4

Nc1ccc(C(O)C(=O)CO)cc1:

- [NH3+]c1ccc(C(O)C(=O)CO)cc1: N; 207.7
- Nc1ccc(C(O)C(=[OH+])CO)cc1: O; 205.3
- Nc1ccc(C([OH2+])C(=O)CO)cc1: O; 201.6

CS(=O)(=O)C(CCl)C(=O)NCF:

- CS(=O)(=O)C(CCl)C(=[OH+])NCF: O; 201.9

NCc1ccc(C(F)(F)F)cn1:

- NCc1ccc(C(F)(F)F)c[nH+]1: N; 225.9
- [NH3+]Cc1ccc(C(F)(F)F)cn1: N; 221.7

CC(c1ccco1)C12CCCCCC1(S(N)(=O)=O)CCC2:

- CC(c1ccco1)C12CCCCCC1(S(N)(=O)=[OH+])CCC2: O; 207.8

C=CCC(N)C(C)=O:

- C=CCC([NH3+])C(C)=O: N; 224.0

N#CC1CCN(O)C1:

- N#CC1CC[NH+](O)C1: N; 207.9
- [NH+]#CC1CCN(O)C1: N; 196.4
- N#CC1CCN([OH2+])C1: O; 183.7

COc1csc(F)n1:

- COc1csc(F)[nH+]1: N; 208.4
- C[OH+]c1csc(F)n1: O; 179.6

COc1nc(N(C)C)co1:

- COc1[nH+]c(N(C)C)co1: N; 221.4
- COc1nc([NH+](C)C)co1: N; 220.2
- C[OH+]c1nc(N(C)C)co1: O; 173.5

CC(=O)c1cc(C(N)=O)[nH]n1:

- CC(=O)c1cc(C(N)=O)[nH][nH+]1: N; 208.9
- CC(=O)c1cc(C(N)=[OH+])[nH]n1: O; 198.6

CC(CN)N(C)C:

- CC(CN)[NH+](C)C: N; 239.9
- CC(C[NH3+])N(C)C: N; 230.6